Computed dissociation curves (isolated molecules, molecules kept rigid in the shapes that they have in contact, zero with the same shapes far apart, from a machine-learned potential, ±0.1 kcal/mol)

CCC(=O)NO and c1ccccc1, N···C:

| distance (Å) | energy (kcal/mol) |
| --- | --- |
| 2.97 | -3.1 |
| 3.17 | -5.7 |
| 3.37 | -6.3 |
| 3.57 | -6.0 |
| 3.77 | -5.3 |
| 4.07 | -4.1 |
| 4.37 | -3.1 |
| 4.87 | -1.9 |
| 5.37 | -1.2 |
| 6.37 | -0.5 |
| 7.37 | -0.3 |
| 9.37 | -0.1 |

CC(=N)OCCl and c1ccoc1, Cl···C:

| distance (Å) | energy (kcal/mol) |
| --- | --- |
| 3.30 | -2.6 |
| 3.50 | -4.1 |
| 3.70 | -4.4 |
| 3.90 | -4.2 |
| 4.10 | -3.8 |
| 4.40 | -3.0 |
| 4.70 | -2.3 |
| 5.20 | -1.5 |
| 5.70 | -0.9 |
| 6.70 | -0.4 |
| 7.70 | -0.2 |
| 9.70 | -0.1 |

NCCBr and Clc1ccccc1, Br···C:

| distance (Å) | energy (kcal/mol) |
| --- | --- |
| 3.39 | -2.3 |
| 3.59 | -4.2 |
| 3.79 | -4.6 |
| 3.99 | -4.4 |
| 4.19 | -3.9 |
| 4.49 | -3.0 |
| 4.79 | -2.3 |
| 5.29 | -1.4 |
| 5.79 | -0.9 |
| 6.79 | -0.4 |
| 7.79 | -0.2 |
| 9.79 | -0.1 |

[SiH3]/C=C/Cl and CN(C)C, H···N:

| distance (Å) | energy (kcal/mol) |
| --- | --- |
| 1.84 | -2.0 |
| 2.04 | -4.4 |
| 2.24 | -4.9 |
| 2.44 | -4.6 |
| 2.64 | -4.0 |
| 2.94 | -3.1 |
| 3.24 | -2.3 |
| 3.74 | -1.3 |
| 4.24 | -0.8 |
| 5.24 | -0.3 |
| 6.24 | -0.2 |
| 8.24 | -0.1 |

C=CCC(=O)Cl and Cc1ccccc1, Cl···C:

| distance (Å) | energy (kcal/mol) |
| --- | --- |
| 3.19 | -3.9 |
| 3.39 | -6.0 |
| 3.59 | -6.5 |
| 3.79 | -6.2 |
| 3.99 | -5.6 |
| 4.29 | -4.6 |
| 4.59 | -3.6 |
| 5.09 | -2.3 |
| 5.59 | -1.5 |
| 6.59 | -0.7 |
| 7.59 | -0.3 |
| 9.59 | -0.1 |

C[C@@H](S)CO and S, H···S:

| distance (Å) | energy (kcal/mol) |
| --- | --- |
| 2.10 | -2.7 |
| 2.30 | -4.6 |
| 2.50 | -5.1 |
| 2.70 | -4.8 |
| 2.90 | -4.3 |
| 3.20 | -3.4 |
| 3.50 | -2.5 |
| 4.00 | -1.6 |
| 4.50 | -1.0 |
| 5.50 | -0.4 |
| 6.50 | -0.2 |
| 8.50 | -0.1 |